# Enthalpies of homolysis (calculated, gas phase, 298.15 K, some bonds left out, ±2 kJ/mol)

## CS(=O)N1CC1O

| bond | radicals formed | enthalpy of homolysis (kJ/mol) |
| --- | --- | --- |
| C-S | [CH3] (methyl radical) + O=[S]N1CC1O | 237 |
| N-S | C[S]=O + OC1C[N]1 | 231 |
| C-O | CS(=O)N1[CH]C1 + [OH] (hydroxyl radical) | 437 |
| C-H | [CH2]S(=O)N1CC1O + [H] (hydrogen atom) | 433 |
| C-H | CS(=O)N1[CH]C1O + [H] (hydrogen atom) | 436 |
| C-H | CS(=O)N1C[C]1O + [H] (hydrogen atom) | 435 |

## Cc1ccc(CC(CO)c2cccs2)cc1

| bond | radicals formed | enthalpy of homolysis (kJ/mol) |
| --- | --- | --- |
| C-C | [CH3] (methyl radical) + OCC(Cc1cc[c]cc1)c1cccs1 | 432 |
| C-C | Cc1cc[c]cc1 + [CH2]C(CO)c1cccs1 | 435 |
| C-C | [CH2]c1ccc(C)cc1 + OC[CH]c1cccs1 | 270 |
| C-C | Cc1ccc(C[CH]c2cccs2)cc1 + [CH2]O | 308 |
| C-O | [CH2]C(Cc1ccc(C)cc1)c1cccs1 + [OH] (hydroxyl radical) | 399 |
| C-C | Cc1ccc(C[CH]CO)cc1 + [c]1cccs1 | 457 |
| C-H | [CH2]c1ccc(CC(CO)c2cccs2)cc1 + [H] (hydrogen atom) | 374 |
| C-H | Cc1[c]cc(CC(CO)c2cccs2)cc1 + [H] (hydrogen atom) | 470 |
| C-H | Cc1c[c]c(CC(CO)c2cccs2)cc1 + [H] (hydrogen atom) | 470 |
| C-H | Cc1ccc([CH]C(CO)c2cccs2)cc1 + [H] (hydrogen atom) | 371 |
| C-H | Cc1ccc(C[C](CO)c2cccs2)cc1 + [H] (hydrogen atom) | 357 |
| C-H | Cc1ccc(CC([CH]O)c2cccs2)cc1 + [H] (hydrogen atom) | 397 |
| O-H | Cc1ccc(CC(C[O])c2cccs2)cc1 + [H] (hydrogen atom) | 442 |
| C-H | Cc1ccc(CC(CO)c2[c]ccs2)cc1 + [H] (hydrogen atom) | 484 |
| C-H | Cc1ccc(CC(CO)c2c[c]cs2)cc1 + [H] (hydrogen atom) | 483 |
| C-H | Cc1ccc(CC(CO)c2cc[c]s2)cc1 + [H] (hydrogen atom) | 492 |